Computed positions (Å), a relaxed molecule. Atoms in the order of the SMILES, hydrogens last

C/C(N)=C\S(C)(=O)=O

Bonds of each atom but hydrogen, with their lengths:
C1: C2 1.497, H9 1.082, H10 1.090, H11 1.090
C2: C1 1.497, N3 1.374, C4 1.352
N3: C2 1.374, H12 1.004, H13 1.003
C4: C2 1.352, S5 1.731, H14 1.081
S5: C4 1.731, C6 1.769, O7 1.436, O8 1.435
C6: S5 1.769, H15 1.087, H16 1.087, H17 1.088
O7: S5 1.436
O8: S5 1.435

Angles: C1–C2–N3 113°, C1–C2–C4 127°, N3–C2–C4 120°, C2–C4–S5 127°, C4–S5–C6 105°, C4–S5–O7 111°, C4–S5–O8 106°, C6–S5–O7 107°, C6–S5–O8 107°, O7–S5–O8 120°

C2=C4 E: N3 and S5 on opposite sides

| atom | x (Å) | y (Å) | z (Å) |
| --- | --- | --- | --- |
| C1 | -0.948 | 0.243 | 1.636 |
| C2 | -0.749 | 0.905 | 0.308 |
| N3 | -1.107 | 2.232 | 0.301 |
| C4 | -0.240 | 0.337 | -0.808 |
| S5 | 0.287 | -1.301 | -1.001 |
| C6 | 2.030 | -1.252 | -0.704 |
| O7 | -0.284 | -2.148 | 0.008 |
| O8 | 0.109 | -1.623 | -2.388 |
| H9 | -0.484 | -0.733 | 1.681 |
| H10 | -0.550 | 0.888 | 2.419 |
| H11 | -2.016 | 0.115 | 1.814 |
| H12 | -1.758 | 2.526 | 1.007 |
| H13 | -1.229 | 2.675 | -0.591 |
| H14 | -0.153 | 0.905 | -1.724 |
| H15 | 2.488 | -0.565 | -1.411 |
| H16 | 2.209 | -0.938 | 0.321 |
| H17 | 2.395 | -2.264 | -0.866 |